Tautomers, calculated (gas phase, 298.15 K, ±2 kJ/mol):

tautomer A: tautomer B, ΔH (A to B) (kJ/mol), ΔG (A to B) (kJ/mol)
C=C(O)Nc1nc(C=O)co1: CC(=O)Nc1nc(C=O)co1, -82, -83
C=C(O)N=c1[nH]c(C=O)co1: CC(=O)Nc1nc(C=O)co1, -110, -112
CC(=O)N=c1[nH]c(C=O)co1: CC(=O)Nc1nc(C=O)co1, -13, -15
CC(O)=Nc1nc(C=O)co1: CC(=O)Nc1nc(C=O)co1, -6, -9